**Electron affinities of radicals, computed (gas phase, 298.15 K, ±1.9 kJ/mol)**

radical	anion	electron affinity (kJ/mol)
O=C(O)[CH]SCCO	O=C(O)[CH-]SCCO	224
C[C](C=O)C(F)F	C[C-](C=O)C(F)F	230
[O]CCSCC(=O)O	O=C(O)CSCC[O-]	259
[O]C(=O)CSCCO	O=C([O-])CSCCO	372